Geometry, computed (gas phase, Å, at the energy minimum):

C1CS[C@@H](S[C@H]2CCC[C@@]34CCN[C@H]3NC[C@H]24)C1, C14H24N2S2:

42
C14H24N2S2
H 2.490 -1.656 1.168
H 2.961 -2.515 3.304
H -0.891 -1.420 3.038
N 1.044 -3.019 1.134
H 0.508 0.754 -0.717
H -0.133 1.113 -5.401
H 0.439 1.369 -2.882
C -2.246 1.373 -4.979
C -0.358 0.316 -0.215
H -2.302 -0.003 1.887
C -0.494 1.703 -3.334
C 0.635 -2.257 -0.085
H -0.065 -2.835 -0.683
H -0.966 -1.355 0.836
H -0.047 1.927 1.192
C -0.380 -0.480 2.817
H 1.529 -2.073 -0.682
S -1.619 -0.058 -1.470
H -0.400 2.767 -3.568
C -1.667 1.515 -2.372
S -3.163 1.523 -3.410
C 1.852 0.317 2.169
H -1.737 2.327 -1.651
C -0.865 1.263 0.910
H 2.283 -0.095 4.297
C -0.843 0.927 -4.595
H -1.687 1.274 2.894
H 0.204 -3.321 1.621
H -0.009 -0.093 3.766
H 1.483 1.271 2.540
H 3.656 -0.375 3.228
H 2.536 0.510 1.342
C 2.574 -0.477 3.320
H -2.759 0.656 -5.615
C 0.752 -0.695 1.809
C 0.000 -0.971 0.490
N 2.151 -1.917 3.206
C 1.661 -1.918 1.849
H -1.664 1.901 0.530
H -0.842 -0.140 -4.373
H -2.230 2.342 -5.477
C -1.388 0.524 2.163

Rotational constants (GHz): 0.884, 0.168, 0.160

C1CS[C@@]2(CO[C@H]3CCOC3)CNCN[C@H]2C1, C12H22N2O2S:

39
C12H22N2O2S
C -0.227 1.348 1.751
H 1.660 2.262 1.254
H -2.842 0.835 3.767
H -2.460 1.091 0.113
H 1.895 -1.008 -1.877
O 0.134 -1.819 -4.517
C -0.570 0.271 0.703
H -2.589 -0.900 2.232
H -1.010 -0.149 -4.734
C 1.049 -2.212 -3.504
H 0.336 0.959 -3.108
O -0.508 -0.204 -1.637
H 2.517 0.114 0.920
H -0.627 2.286 1.346
H -0.597 0.312 3.469
N -2.794 0.019 1.857
H 0.550 -2.843 -2.761
H -2.726 1.998 2.443
C 1.276 1.547 1.984
C -2.370 1.031 2.807
C 1.488 -0.896 -2.880
C -0.674 -0.807 -3.937
H 1.370 2.019 2.962
H -2.373 -0.655 -0.069
H -0.292 1.698 -0.883
H 1.006 -0.870 3.374
H 1.849 -2.774 -3.977
C 0.004 0.664 -0.651
H 2.036 -1.842 2.338
H 1.096 0.623 -0.629
H 3.007 0.407 2.574
N -0.932 1.154 3.016
C 2.136 0.277 1.929
C 0.179 -0.098 -2.873
H 2.228 -0.413 -3.518
S 0.040 -1.382 1.204
C 1.384 -0.971 2.355
H -1.542 -1.243 -3.433
C -2.107 0.169 0.589

Rotational constants (GHz): 0.785, 0.261, 0.231